Calculated positions (nm), molecules relaxed and distorted. Atoms in the order of the SMILES, hydrogens last

COCC[C@@H](O)OC(C)=O:

18.1 kJ/mol higher:
22
positions
C -0.3592 -0.1176 -0.0110
O -0.2301 -0.1700 0.0104
C -0.1265 -0.0756 -0.0302
C 0.0067 -0.1453 -0.0057
C 0.1217 -0.0592 -0.0466
O 0.1096 -0.0177 -0.1749
O 0.1163 0.0562 0.0432
C 0.2219 0.1391 0.0317
C 0.2152 0.2537 0.1273
O 0.3088 0.1255 -0.0498
H -0.3739 -0.0975 -0.1156
H -0.4314 -0.1944 0.0273
H -0.3758 -0.0277 0.0512
H -0.1353 0.0162 0.0255
H -0.1413 -0.0525 -0.1366
H 0.0177 -0.1732 0.0971
H 0.0079 -0.2402 -0.0681
H 0.2190 -0.1069 -0.0248
H 0.1930 0.0275 -0.1973
H 0.1246 0.3123 0.1062
H 0.3001 0.3188 0.1170
H 0.2084 0.2172 0.2303

Relaxed:
22
positions
C -0.3575 -0.1185 -0.0091
O -0.2283 -0.1708 0.0104
C -0.1290 -0.0792 -0.0305
C 0.0053 -0.1448 -0.0066
C 0.1217 -0.0569 -0.0445
O 0.1102 -0.0178 -0.1768
O 0.1182 0.0581 0.0440
C 0.2219 0.1419 0.0301
C 0.2140 0.2561 0.1266
O 0.3095 0.1259 -0.0517
H -0.3757 -0.0966 -0.1147
H -0.4285 -0.1932 0.0249
H -0.3718 -0.0264 0.0485
H -0.1373 0.0135 0.0273
H -0.1414 -0.0543 -0.1363
H 0.0144 -0.1717 0.0985
H 0.0117 -0.2362 -0.0655
H 0.2172 -0.1064 -0.0263
H 0.1925 0.0270 -0.1989
H 0.1235 0.3132 0.1071
H 0.3012 0.3194 0.1148
H 0.2080 0.2181 0.2284

CC(=O)OOC(=O)Cc1ccc(Cl)cc1:

25.4 kJ/mol higher:
24
positions
C 0.3185 0.2952 0.1060
C 0.2308 0.1734 0.1092
O 0.2342 0.0805 0.0358
O 0.1439 0.1918 0.2147
O 0.0487 0.0805 0.2146
C -0.0506 0.1003 0.1188
O -0.0558 0.1952 0.0505
C -0.1441 -0.0198 0.1228
C -0.1334 -0.0970 -0.0046
C -0.2467 -0.1258 -0.0737
C -0.2466 -0.1967 -0.1937
C -0.1208 -0.2434 -0.2417
Cl -0.1166 -0.3281 -0.3927
C -0.0082 -0.2120 -0.1707
C -0.0094 -0.1382 -0.0535
H 0.2699 0.3725 0.0479
H 0.3364 0.3341 0.2078
H 0.4119 0.2683 0.0601
H -0.2429 0.0186 0.1395
H -0.1131 -0.0824 0.2101
H -0.3436 -0.0884 -0.0419
H -0.3357 -0.2185 -0.2525
H 0.0894 -0.2429 -0.2076
H 0.0786 -0.1168 -0.0009

Relaxed:
24
positions
C 0.3199 0.2944 0.1055
C 0.2316 0.1736 0.1082
O 0.2327 0.0807 0.0337
O 0.1430 0.1877 0.2127
O 0.0507 0.0783 0.2139
C -0.0493 0.1002 0.1216
O -0.0562 0.1961 0.0516
C -0.1427 -0.0183 0.1252
C -0.1350 -0.0959 -0.0042
C -0.2505 -0.1242 -0.0764
C -0.2444 -0.1964 -0.1951
C -0.1210 -0.2394 -0.2414
Cl -0.1119 -0.3283 -0.3898
C -0.0043 -0.2116 -0.1713
C -0.0119 -0.1400 -0.0527
H 0.2707 0.3705 0.0450
H 0.3356 0.3344 0.2053
H 0.4143 0.2676 0.0594
H -0.2432 0.0210 0.1395
H -0.1178 -0.0817 0.2102
H -0.3464 -0.0894 -0.0403
H -0.3339 -0.2184 -0.2514
H 0.0909 -0.2450 -0.2097
H 0.0791 -0.1161 0.0007

C=CO[C@@H](C=C)/C=C/C(C)=O:

Relaxed:
23
positions
C 0.2476 0.1023 0.0964
C 0.2329 0.1217 -0.0346
O 0.1179 0.1279 -0.1066
C -0.0038 0.1164 -0.0349
C -0.1157 0.1627 -0.1237
C -0.1017 0.2009 -0.2504
C -0.0288 -0.0261 0.0059
C -0.0792 -0.0620 0.1243
C -0.1100 -0.2014 0.1633
C -0.0850 -0.3123 0.0643
O -0.1545 -0.2241 0.2742
H 0.3476 0.1023 0.1367
H 0.1656 0.0857 0.1642
H 0.3177 0.1358 -0.1000
H 0.0001 0.1801 0.0542
H -0.2134 0.1611 -0.0769
H -0.1876 0.2320 -0.3079
H -0.0047 0.2025 -0.2979
H -0.0074 -0.0997 -0.0708
H -0.1001 0.0119 0.2009
H -0.1464 -0.2982 -0.0246
H 0.0193 -0.3128 0.0329
H -0.1097 -0.4070 0.1110

32.3 kJ/mol higher:
23
positions
C 0.2487 0.1056 0.0986
C 0.2334 0.1210 -0.0370
O 0.1191 0.1288 -0.1065
C -0.0037 0.1165 -0.0327
C -0.1166 0.1631 -0.1220
C -0.1035 0.1996 -0.2455
C -0.0274 -0.0270 0.0083
C -0.0818 -0.0606 0.1245
C -0.1113 -0.1992 0.1641
C -0.0860 -0.3092 0.0651
O -0.1512 -0.2229 0.2727
H 0.3482 0.1018 0.1349
H 0.1658 0.0878 0.1637
H 0.3152 0.1357 -0.1035
H -0.0029 0.1828 0.0540
H -0.2104 0.1592 -0.0761
H -0.1890 0.2319 -0.3071
H -0.0071 0.2045 -0.3023
H -0.0080 -0.0992 -0.0719
H -0.1006 0.0085 0.2036
H -0.1420 -0.3005 -0.0244
H 0.0167 -0.3136 0.0312
H -0.1103 -0.4043 0.1096

C#CC/C=C/O:

23.3 kJ/mol higher:
12
positions
C 0.1435 0.2169 -0.0028
C 0.1270 0.0979 -0.0162
C 0.1126 -0.0454 -0.0311
C -0.0309 -0.0941 -0.0027
C -0.1303 -0.0146 0.0304
O -0.2638 -0.0570 0.0560
H 0.1552 0.3216 0.0023
H 0.1363 -0.0767 -0.1345
H 0.1764 -0.0980 0.0338
H -0.0478 -0.1994 -0.0130
H -0.1177 0.0918 0.0463
H -0.2603 -0.1470 0.0469

Relaxed:
12
positions
C 0.1426 0.2167 -0.0088
C 0.1277 0.0976 -0.0196
C 0.1091 -0.0466 -0.0329
C -0.0309 -0.0939 -0.0041
C -0.1310 -0.0138 0.0313
O -0.2588 -0.0527 0.0582
H 0.1564 0.3215 0.0007
H 0.1376 -0.0762 -0.1342
H 0.1792 -0.0970 0.0340
H -0.0480 -0.2006 -0.0139
H -0.1187 0.0929 0.0422
H -0.2653 -0.1479 0.0472